Bonds broken and formed, calculated (isolated molecules, 298.15 K, bond dissociation enthalpies in kJ/mol, ±3 kJ/mol):

Cc1ccc(-c2cccc(OP(=O)(O)O)c2)cc1 + hydrogen, [H][H] -> phenyl phosphate, O=P(O)(O)Oc1ccccc1 + toluene, Cc1ccccc1
Broken: C-C in Cc1ccc(-c2cccc(OP(=O)(O)O)c2)cc1 498, H-H in hydrogen, [H][H] 435
Formed: C-H in phenyl phosphate, O=P(O)(O)Oc1ccccc1 472, C-H in toluene, Cc1ccccc1 472
ΔH = 933 - 944 = -11 kJ/mol